**Enthalpies of isomers (calculated, gas phase, 298.15 K)**

C17H24O2S (±0.3 kcal/mol):

isomer	relative enthalpy (kcal/mol)
O=S(=O)(c1ccccc1)[C@H]1CC[C@@H]2CCCCC[C@H]2C1	0.0
O=S(=O)(c1ccccc1)[C@H]1CC[C@@H]2CCCCC[C@@H]2C1	0.7
O=S(=O)(c1ccccc1)[C@H]1CC[C@H]2CCCCC[C@H]2C1	3.8
O=S(=O)(c1ccccc1)[C@H]1CC[C@H]2CCCCC[C@@H]2C1	4.1

C8H15N5O3S (±0.3 kcal/mol):

isomer	relative enthalpy (kcal/mol)
CO[C@@]1(NS(=O)(=O)c2cnc[nH]2)C[C@H](NN)C1	0.0
CO[C@@]1(NS(=O)(=O)c2cnc[nH]2)C[C@@H](NN)C1	0.9

C9H10N2O2 (±0.6 kcal/mol):

isomer	relative enthalpy (kcal/mol)
Nc1ccc([C@H]2CN2C(=O)O)cc1	0.0
Nc1ccc([C@H]2C[C@@H]2[N+](=O)[O-])cc1	68.1
N[C@H]1C[C@@H]1c1ccc([N+](=O)[O-])cc1	72.7
C[C@H]1CN1c1ccc([N+](=O)[O-])cc1	78.3
Cc1ccc(N2C[C@H]2[N+](=O)[O-])cc1	81.7

C17H22O (±0.8 kcal/mol):

isomer	relative enthalpy (kcal/mol)
C=C[C@H](CC(C)=O)C[C@H](C=C)c1ccc(C)cc1	0.0
COc1ccc(/C=C/C=C/C=C/C(C)(C)C)cc1	8.5
C#C[C@H](C(=O)c1cccc(C(C)(C)C)c1)C(C)C	8.9
C=C[C@H](C[C@@H](C=C)c1ccc(OC)cc1)C(=C)C	24.7
C=C[C@H](OC/C=C/c1ccc(C)cc1)C1CCC1	26.9
C=CC[C@H](C=C)C[C@H](C=C)c1ccc(OC)cc1	27.9

C9H15N (±0.2 kcal/mol):

isomer	relative enthalpy (kcal/mol)
C=CCN(C)/C=C/C1CC1	0.0
C=CCN(C)/C=C\C1CC1	2.7

C8H16O (±0.19 kcal/mol):

isomer	relative enthalpy (kcal/mol)
CO/C=C/CC(C)(C)C	0.0
CO/C=C\CC(C)(C)C	1.1

C9H15NO4 (±0.2 kcal/mol):

isomer	relative enthalpy (kcal/mol)
COC(=O)[C@H]1CCC[C@H](NC(C)=O)O1	0.0
COC(=O)[C@H]1CCC[C@@H](NC(C)=O)O1	0.9

C13H8Cl2N4O3S (±0.3 kcal/mol):

isomer	relative enthalpy (kcal/mol)
O/N=C(\NO)c1cc(/C(C#CCl)=N/c2oncc2Cl)ccc1S	0.0
O/N=C(\NO)c1cc(/C(C#CCl)=N\c2oncc2Cl)ccc1S	2.2
O/N=C(/NO)c1cc(/C(C#CCl)=N/c2oncc2Cl)ccc1S	3.1
O/N=C(/NO)c1cc(/C(C#CCl)=N\c2oncc2Cl)ccc1S	6.7